Computed enthalpies of homolysis (gas phase, 298.15 K, from a machine-learned potential, ±0.02 eV)

CS(=O)(=O)c1cccc(N)c1:

| bond | radicals formed | enthalpy of homolysis (eV) |
| --- | --- | --- |
| C-H | CS(=O)(=O)c1[c]ccc(N)c1 + [H] | 5.007 |
| C-H | CS(=O)(=O)c1[c]c(N)ccc1 + [H] | 4.989 |
| C-H | CS(=O)(=O)c1cc[c]c(N)c1 + [H] | 4.921 |
| C-H | CS(=O)(=O)c1c[c]cc(N)c1 + [H] | 4.897 |
| C-N | CS(=O)(=O)c1c[c]ccc1 + [NH2] | 4.569 |
| C-H | [CH2]S(=O)(=O)c1cccc(N)c1 + [H] | 4.523 |
| N-H | CS(=O)(=O)c1cccc([NH])c1 + [H] | 4.027 |
| C-S | C[S](=O)=O + Nc1c[c]ccc1 | 3.622 |
| C-S | [CH3] + Nc1cccc([S](=O)=O)c1 | 3.109 |

CS(=O)(=O)c1cccc(S(C)(=O)=O)c1:

| bond | radicals formed | enthalpy of homolysis (eV) |
| --- | --- | --- |
| C-H | CS(=O)(=O)c1[c]c(S(C)(=O)=O)ccc1 + [H] | 5.010 |
| C-H | CS(=O)(=O)c1[c]ccc(S(C)(=O)=O)c1 + [H] | 4.986 |
| C-H | CS(=O)(=O)c1c[c]cc(S(C)(=O)=O)c1 + [H] | 4.930 |
| C-H | [CH2]S(=O)(=O)c1cccc(S(C)(=O)=O)c1 + [H] | 4.530 |
| C-S | C[S](=O)=O + CS(=O)(=O)c1c[c]ccc1 | 3.563 |
| C-S | [CH3] + CS(=O)(=O)c1cccc([S](=O)=O)c1 | 3.152 |

CS(=O)(=O)c1cccc(S)c1:

| bond | radicals formed | enthalpy of homolysis (eV) |
| --- | --- | --- |
| C-H | CS(=O)(=O)c1[c]ccc(S)c1 + [H] | 4.992 |
| C-H | CS(=O)(=O)c1[c]c(S)ccc1 + [H] | 4.968 |
| C-H | CS(=O)(=O)c1cc[c]c(S)c1 + [H] | 4.914 |
| C-H | CS(=O)(=O)c1c[c]cc(S)c1 + [H] | 4.910 |
| C-H | [CH2]S(=O)(=O)c1cccc(S)c1 + [H] | 4.525 |
| C-S | CS(=O)(=O)c1c[c]ccc1 + [SH] | 3.812 |
| C-S | C[S](=O)=O + Sc1c[c]ccc1 | 3.582 |
| S-H | CS(=O)(=O)c1cccc([S])c1 + [H] | 3.549 |
| C-S | [CH3] + O=[S](=O)c1cccc(S)c1 | 3.120 |